A relaxed molecule: calculated positions (Å); atoms in the order of the SMILES, hydrogens last

C=C[C@@H](O/C=C/C#CC)[C@@H]1CO1:

Positions:
C1 0.542 3.607 1.533
C2 1.489 2.730 1.210
C3 1.231 1.375 0.630
O4 -0.164 1.206 0.428
C5 -0.564 -0.083 0.279
C6 -1.728 -0.385 -0.306
C7 -2.198 -1.724 -0.403
C8 -2.625 -2.850 -0.506
C9 -3.145 -4.209 -0.624
C10 1.957 1.216 -0.684
C11 2.590 -0.046 -1.054
O12 3.368 1.054 -0.567
H13 0.805 4.573 1.938
H14 -0.503 3.374 1.402
H15 2.537 2.966 1.338
H16 1.603 0.607 1.318
H17 0.090 -0.843 0.693
H18 -2.337 0.411 -0.711
H19 -3.633 -4.352 -1.586
H20 -3.872 -4.416 0.159
H21 -2.342 -4.939 -0.541
H22 1.637 1.896 -1.466
H23 2.739 -0.280 -2.101
H24 2.525 -0.890 -0.379

Bonds of each atom but hydrogen, with their lengths:
C1: C2 1.331, H13 1.080, H14 1.079
C2: C1 1.331, C3 1.496, H15 1.082
C3: C2 1.496, O4 1.420, C10 1.510, H16 1.096
O4: C3 1.420, C5 1.358
C5: O4 1.358, C6 1.337, H17 1.085
C6: C5 1.337, C7 1.422, H18 1.081
C7: C6 1.422, C8 1.209
C8: C7 1.209, C9 1.460
C9: C8 1.460, H19 1.088, H20 1.088, H21 1.088
C10: C3 1.510, C11 1.460, O12 1.425, H22 1.085
C11: C10 1.460, O12 1.433, H23 1.083, H24 1.083
O12: C10 1.425, C11 1.433

Double bonds: C1=C2, C5=C6
Triple bond: C7#C8

Angles: C1–C2–C3 125°, C2–C3–O4 109°, C2–C3–C10 110°, O4–C3–C10 110°, C3–O4–C5 115°, O4–C5–C6 121°, C5–C6–C7 122°, C6–C7–C8 178°, C7–C8–C9 180°, C3–C10–C11 121°, C3–C10–O12 115°, C11–C10–O12 60°, C10–C11–O12 59°, C10–O12–C11 61°